## Bond lengths and angles (calculated, gas phase, atoms numbered as in the SMILES, hydrogens last)

### OC[C@H](Cl)CCOC(F)(F)F

bond: length (Å)
- O1-C2: 1.406
- C2-C3: 1.515
- C3-Cl4: 1.802
- C3-C5: 1.516
- C5-C6: 1.509
- C6-O7: 1.440
- O7-C8: 1.338
- C8-F9: 1.339
- C8-F10: 1.320
- C8-F11: 1.337
- O1-H12: 0.961
- C2-H13: 1.090
- C2-H14: 1.095
- C3-H15: 1.087
- C5-H16: 1.092
- C5-H17: 1.091
- C6-H18: 1.089
- C6-H19: 1.088

angle: value (degrees)
- O1-C2-C3: 113.0
- C2-C3-Cl4: 108.1
- C2-C3-C5: 111.9
- Cl4-C3-C5: 110.0
- C3-C5-C6: 114.1
- C5-C6-O7: 106.7
- C6-O7-C8: 115.1
- O7-C8-F9: 112.4
- O7-C8-F10: 108.4
- O7-C8-F11: 112.6
- F9-C8-F10: 108.3
- F9-C8-F11: 106.5
- F10-C8-F11: 108.4

### Cc1cnc(C[C@H](O)[C@]2([Si](C)(C)C)CNCC[C@H]3NNC[C@H]32)cn1

bond: length (Å)
- C1-C2: 1.496
- C2:C3: 1.393
- C3:N4: 1.332
- N4:C5: 1.338
- C5-C6: 1.502
- C6-C7: 1.538
- C7-O8: 1.424
- C7-C9: 1.542
- C9-Si10: 1.928
- Si10-C11: 1.873
- Si10-C12: 1.877
- Si10-C13: 1.888
- C9-C14: 1.559
- C14-N15: 1.452
- N15-C16: 1.467
- C16-C17: 1.518
- C17-C18: 1.528
- C18-N19: 1.490
- N19-N20: 1.452
- N20-C21: 1.460
- C21-C22: 1.534
- C5:C23: 1.396
- C23:N24: 1.330
- N24:C2: 1.337
- C22-C9: 1.542
- C22-C18: 1.541
- C1-H25: 1.088
- C1-H26: 1.089
- C1-H27: 1.088
- C3-H28: 1.082
- C6-H29: 1.092
- C6-H30: 1.088
- C7-H31: 1.100
- O8-H32: 0.970
- C11-H33: 1.093
- C11-H34: 1.089
- C11-H35: 1.090
- C12-H36: 1.091
- C12-H37: 1.091
- C12-H38: 1.092
- C13-H39: 1.091
- C13-H40: 1.090
- C13-H41: 1.092
- C14-H42: 1.095
- C14-H43: 1.091
- N15-H44: 1.009
- C16-H45: 1.092
- C16-H46: 1.092
- C17-H47: 1.094
- C17-H48: 1.093
- C18-H49: 1.089
- N19-H50: 1.012
- N20-H51: 1.013
- C21-H52: 1.092
- C21-H53: 1.089
- C22-H54: 1.096
- C23-H55: 1.083

angle: value (degrees)
- C1-C2-C3: 122.0
- C1-C2-N24: 117.8
- C3-C2-N24: 120.2
- C2-C3-N4: 122.6
- C3-N4-C5: 117.4
- N4-C5-C6: 118.4
- N4-C5-C23: 119.7
- C6-C5-C23: 121.9
- C5-C6-C7: 112.1
- C6-C7-O8: 108.2
- C6-C7-C9: 115.0
- O8-C7-C9: 110.1
- C7-C9-Si10: 107.9
- C7-C9-C14: 109.4

### Cc1cnc(C[C@H](O)[C@]2([Si](C)(C)C)CNCC[C@@H]3NNC[C@@H]32)cn1

bond: length (Å)
- C1-C2: 1.497
- C2:C3: 1.392
- C3:N4: 1.333
- N4:C5: 1.334
- C5-C6: 1.500
- C6-C7: 1.526
- C7-O8: 1.420
- C7-C9: 1.547
- C9-Si10: 1.940
- Si10-C11: 1.878
- Si10-C12: 1.879
- Si10-C13: 1.869
- C9-C14: 1.545
- C14-N15: 1.457
- N15-C16: 1.457
- C16-C17: 1.519
- C17-C18: 1.523
- C18-N19: 1.469
- N19-N20: 1.454
- N20-C21: 1.478
- C21-C22: 1.533
- C5:C23: 1.395
- C23:N24: 1.329
- N24:C2: 1.338
- C22-C9: 1.557
- C22-C18: 1.554
- C1-H25: 1.089
- C1-H26: 1.088
- C1-H27: 1.088
- C3-H28: 1.083
- C6-H29: 1.091
- C6-H30: 1.089
- C7-H31: 1.093
- O8-H32: 0.975
- C11-H33: 1.092
- C11-H34: 1.092
- C11-H35: 1.090
- C12-H36: 1.092
- C12-H37: 1.091
- C12-H38: 1.090
- C13-H39: 1.088
- C13-H40: 1.093
- C13-H41: 1.089
- C14-H42: 1.089
- C14-H43: 1.104
- N15-H44: 1.010
- C16-H45: 1.090
- C16-H46: 1.102
- C17-H47: 1.091
- C17-H48: 1.092
- C18-H49: 1.096
- N19-H50: 1.014
- N20-H51: 1.010
- C21-H52: 1.087
- C21-H53: 1.094
- C22-H54: 1.092
- C23-H55: 1.083

angle: value (degrees)
- C1-C2-C3: 122.1
- C1-C2-N24: 117.6
- C3-C2-N24: 120.3
- C2-C3-N4: 123.0
- C3-N4-C5: 116.6
- N4-C5-C6: 117.5
- N4-C5-C23: 120.4
- C6-C5-C23: 122.1
- C5-C6-C7: 110.3
- C6-C7-O8: 105.4
- C6-C7-C9: 114.2
- O8-C7-C9: 112.8
- C7-C9-Si10: 112.8
- C7-C9-C14: 110.9

### O=C(O)C/C=C\[C@H]1CO1

bond: length (Å)
- O1=C2: 1.200
- C2-O3: 1.340
- C2-C4: 1.523
- C4-C5: 1.503
- C5=C6: 1.334
- C6-C7: 1.483
- C7-C8: 1.465
- C8-O9: 1.437
- O9-C7: 1.440
- O3-H10: 0.975
- C4-H11: 1.087
- C4-H12: 1.088
- C5-H13: 1.083
- C6-H14: 1.084
- C7-H15: 1.085
- C8-H16: 1.081
- C8-H17: 1.082

angle: value (degrees)
- O1-C2-O3: 121.6
- O1-C2-C4: 123.4
- O3-C2-C4: 115.0
- C2-C4-C5: 110.5
- C4-C5-C6: 126.5
- C5-C6-C7: 126.2
- C6-C7-C8: 120.8
- C6-C7-O9: 118.1
- C8-C7-O9: 59.3
- C7-C8-O9: 59.5
- C8-O9-C7: 61.2